# Conformers (calculated, gas phase, atoms numbered as in the SMILES, hydrogens last, ±0.004 eV)

## N[C@H]1CNCC[C@H](O)S[C@H]1Br

| conformer | shape | ΔE (eV) |
| --- | --- | --- |
| 1 | H12-N1-C2-C3 178°; C6-C7-O8-H23 -54°; hydrogen bond O8-H···N4 2.06 Å | 0.000 |
| 2 | H12-N1-C2-C3 59°; C6-C7-O8-H23 -177° | 0.057 |
| 3 | H12-N1-C2-C3 -60°; C6-C7-O8-H23 -173° | 0.068 |
| 4 | H12-N1-C2-C3 170°; C6-C7-O8-H23 -173° | 0.070 |
| 5 | H12-N1-C2-C3 -53°; C6-C7-O8-H23 -175° | 0.116 |

## N[C@H]1CNCC[C@@H](O)S[C@H]1Br

| conformer | shape | ΔE (eV) |
| --- | --- | --- |
| 1 | H12-N1-C2-C3 -62°; C6-C7-O8-H23 167° | 0.000 |
| 2 | H12-N1-C2-C3 165°; C6-C7-O8-H23 179° | 0.105 |
| 3 | H12-N1-C2-C3 -47°; C6-C7-O8-H23 170° | 0.133 |
| 4 | H12-N1-C2-C3 179°; C6-C7-O8-H23 -26° | 0.170 |

## c1ccc(N[C@H]2CCCN2)cc1

| conformer | shape | ΔE (eV) |
| --- | --- | --- |
| 1 | C3-C4-N5-C6 -18°; C4-N5-C6-C7 89° | 0.000 |
| 2 | C3-C4-N5-C6 154°; C4-N5-C6-C7 -169° | 0.017 |
| 3 | C3-C4-N5-C6 -23°; C4-N5-C6-C7 178° | 0.032 |
| 4 | C3-C4-N5-C6 163°; C4-N5-C6-C7 88° | 0.095 |

## CO[C@H]1CSC[C@@H]1C[C@H](/C=N/O)C[C@H]1CCCNC1

| conformer | shape | ΔE (eV) |
| --- | --- | --- |
| 1 | C1-O2-C3-C4 70°; C6-C7-C8-C9 68°; C7-C8-C9-C10 50°; C8-C9-C10-N11 111°; C10-N11-O12-H33 179°; C13 on C14 equatorial | 0.000 |
| 2 | C1-O2-C3-C4 75°; C6-C7-C8-C9 177°; C7-C8-C9-C10 76°; C8-C9-C10-N11 51°; C10-N11-O12-H33 -177°; C13 on C14 equatorial | 0.001 |
| 3 | C1-O2-C3-C4 75°; C6-C7-C8-C9 -58°; C7-C8-C9-C10 -70°; C8-C9-C10-N11 -65°; C10-N11-O12-H33 178°; C13 on C14 equatorial | 0.017 |
| 4 | C1-O2-C3-C4 -70°; C6-C7-C8-C9 88°; C7-C8-C9-C10 70°; C8-C9-C10-N11 -110°; C10-N11-O12-H33 178°; C13 on C14 equatorial | 0.030 |
| 5 | C1-O2-C3-C4 -72°; C6-C7-C8-C9 75°; C7-C8-C9-C10 -83°; C8-C9-C10-N11 -16°; C10-N11-O12-H33 -179°; C13 on C14 equatorial | 0.070 |

## O=C(O)[C@H](Cc1ccccc1)N[C@H]1SCCC[C@@H]1C(=O)O

| conformer | shape | ΔE (eV) |
| --- | --- | --- |
| 1 | O1-C2-O3-H22 -176°; O1-C2-C4-C5 -76°; C2-C4-C5-C6 -176°; C4-C5-C6-C7 -53°; C2-C4-N12-C13 -97°; N12 on C13 equatorial; C19 on C18 equatorial; hydrogen bond O3-H···N12 2.01 Å | 0.000 |
| 2 | O1-C2-O3-H22 -1°; O1-C2-C4-C5 -72°; C2-C4-C5-C6 -63°; C4-C5-C6-C7 -82°; C2-C4-N12-C13 -88°; N12 on C13 equatorial; C19 on C18 equatorial | 0.034 |
| 3 | O1-C2-O3-H22 177°; O1-C2-C4-C5 -28°; C2-C4-C5-C6 -84°; C4-C5-C6-C7 -114°; C2-C4-N12-C13 -165°; hydrogen bond O3-H···N12 1.94 Å | 0.072 |
| 4 | O1-C2-O3-H22 1°; O1-C2-C4-C5 113°; C2-C4-C5-C6 -70°; C4-C5-C6-C7 -93°; C2-C4-N12-C13 -141°; N12 on C13 equatorial; C19 on C18 equatorial | 0.106 |
| 5 | O1-C2-O3-H22 179°; O1-C2-C4-C5 -46°; C2-C4-C5-C6 -69°; C4-C5-C6-C7 -96°; C2-C4-N12-C13 -135°; N12 on C13 equatorial; C19 on C18 equatorial; hydrogen bond O3-H···N12 1.92 Å | 0.193 |

## O=C(O)[C@H](Cc1ccccc1)N[C@@H]1SCCC[C@@H]1C(=O)O

| conformer | shape | ΔE (eV) |
| --- | --- | --- |
| 1 | O1-C2-O3-H22 0°; O1-C2-C4-C5 116°; C2-C4-C5-C6 177°; C4-C5-C6-C7 101°; C2-C4-N12-C13 -78°; N12 on C13 axial; C19 on C18 equatorial | 0.000 |
| 2 | O1-C2-O3-H22 -2°; O1-C2-C4-C5 165°; C2-C4-C5-C6 -179°; C4-C5-C6-C7 -42°; C2-C4-N12-C13 83°; N12 on C13 axial; C19 on C18 equatorial | 0.078 |
| 3 | O1-C2-O3-H22 -1°; O1-C2-C4-C5 163°; C2-C4-C5-C6 -179°; C4-C5-C6-C7 -41°; C2-C4-N12-C13 85°; N12 on C13 axial; C19 on C18 equatorial | 0.179 |
| 4 | O1-C2-O3-H22 179°; O1-C2-C4-C5 -29°; C2-C4-C5-C6 174°; C4-C5-C6-C7 96°; C2-C4-N12-C13 -141°; N12 on C13 equatorial; C19 on C18 axial; hydrogen bond O3-H···O20 1.95 Å; hydrogen bond O3-H···N12 2.11 Å | 0.209 |
| 5 | O1-C2-O3-H22 -173°; O1-C2-C4-C5 103°; C2-C4-C5-C6 64°; C4-C5-C6-C7 -112°; C2-C4-N12-C13 -69°; N12 on C13 equatorial; C19 on C18 axial; hydrogen bond O21-H···N12 1.79 Å | 0.242 |